## Bonds broken and formed, calculated (isolated molecules, 298.15 K, bond dissociation enthalpies in kJ/mol, ±1.9 kJ/mol)

CCC(=O)NCS + N → CCC(=O)NCN + S
Broken: C-S in CCC(=O)NCS 290, N-H in N 449
Formed: C-N in CCC(=O)NCN 347, S-H in S 380
ΔH = 739 - 727 = 12 kJ/mol